Reaction enthalpies from bond strengths, computed (isolated molecules, 298.15 K, bond dissociation enthalpies in kJ/mol, ±2 kJ/mol):

CN(C)CC(N)C(N)=O + hydrogen bromide, Br -> CN(C)CC(Br)C(N)=O + ammonia, N
Broken: C-N in CN(C)CC(N)C(N)=O 346.7, Br-H in hydrogen bromide, Br 364.7
Formed: C-Br in CN(C)CC(Br)C(N)=O 258.0, N-H in ammonia, N 448.6
ΔH = 711.4 - 706.6 = 4.8 kJ/mol